## Effects of one substituent (computed, isolated molecules, 298.15 K, machine-learned potential, ±2 kJ/mol)

### Bond dissociation enthalpy

| substituent | molecule | product | bond dissociation enthalpy (kJ/mol) |
| --- | --- | --- | --- |
| trifluoromethyl | Oc1cc2cccc(C(F)(F)F)c2[nH]1 | Oc1cc2cc[c]c(C(F)(F)F)c2[nH]1 + [H] | 478 |
| methylsulfonyl | CS(=O)(=O)c1cccc2cc(O)[nH]c12 | CS(=O)(=O)c1[c]ccc2cc(O)[nH]c12 + [H] | 481 |
| cyclopropyl | Oc1cc2cccc(C3CC3)c2[nH]1 | Oc1cc2cc[c]c(C3CC3)c2[nH]1 + [H] | 474 |
| hydroxymethyl | OCc1cccc2cc(O)[nH]c12 | OCc1[c]ccc2cc(O)[nH]c12 + [H] | 474 |
| formyl | O=Cc1cccc2cc(O)[nH]c12 | O=Cc1[c]ccc2cc(O)[nH]c12 + [H] | 477 |
| acetamido | CC(=O)Nc1cccc2cc(O)[nH]c12 | CC(=O)Nc1[c]ccc2cc(O)[nH]c12 + [H] | 475 |
| chloro | Oc1cc2cccc(Cl)c2[nH]1 | Oc1cc2cc[c]c(Cl)c2[nH]1 + [H] | 481 |
| mercapto | Oc1cc2cccc(S)c2[nH]1 | Oc1cc2cc[c]c(S)c2[nH]1 + [H] | 477 |
| vinyl | C=Cc1cccc2cc(O)[nH]c12 | C=Cc1[c]ccc2cc(O)[nH]c12 + [H] | 474 |
| isopropyl | CC(C)c1cccc2cc(O)[nH]c12 | CC(C)c1[c]ccc2cc(O)[nH]c12 + [H] | 470 |
| aminomethyl | NCc1cccc2cc(O)[nH]c12 | NCc1[c]ccc2cc(O)[nH]c12 + [H] | 473 |
| tert-butyl | CC(C)(C)c1cccc2cc(O)[nH]c12 | CC(C)(C)c1[c]ccc2cc(O)[nH]c12 + [H] | 466 |

| substituent | molecule | product | bond dissociation enthalpy (kJ/mol) |
| --- | --- | --- | --- |
| carboxy | CC(=O)OCPC(=O)O | CC(=O)OC[P]C(=O)O + [H] | 346 |
| phenoxy | CC(=O)OCPOc1ccccc1 | CC(=O)OC[P]Oc1ccccc1 + [H] | 330 |
| propynyl | CC#CPCOC(C)=O | CC#C[P]COC(C)=O + [H] | 321 |
| H | CC(=O)OCP | CC(=O)OC[PH] + [H] | 345 |
| trifluoromethoxy | CC(=O)OCPOC(F)(F)F | CC(=O)OC[P]OC(F)(F)F + [H] | 342 |
| bromo | CC(=O)OCPBr | CC(=O)OC[P]Br + [H] | 326 |
| 4-fluorophenyl | CC(=O)OCPc1ccc(F)cc1 | CC(=O)OC[P]c1ccc(F)cc1 + [H] | 333 |

### Proton affinity

| substituent | molecule | product | proton affinity (kJ/mol) |
| --- | --- | --- | --- |
| phenyl | CC(C)(C)C1CCN(c2ccccc2)CC1 | CC(C)(C)C1CC[NH+](c2ccccc2)CC1 | 971 |
| isopropyl | CC(C)N1CCC(C(C)(C)C)CC1 | CC(C)[NH+]1CCC(C(C)(C)C)CC1 | 995 |
| H | CC(C)(C)C1CCNCC1 | CC(C)(C)C1CC[NH2+]CC1 | 964 |
| methoxy | CON1CCC(C(C)(C)C)CC1 | CO[NH+]1CCC(C(C)(C)C)CC1 | 946 |
| mercapto | CC(C)(C)C1CCN(S)CC1 | CC(C)(C)C1CC[NH+](S)CC1 | 918 |
| trifluoromethyl | CC(C)(C)C1CCN(C(F)(F)F)CC1 | CC(C)(C)C1CC[NH+](C(F)(F)F)CC1 | 878 |
| acetamido | CC(=O)NN1CCC(C(C)(C)C)CC1 | CC(=O)N[NH+]1CCC(C(C)(C)C)CC1 | 955 |
| bromo | CC(C)(C)C1CCN(Br)CC1 | CC(C)(C)C1CC[NH+](Br)CC1 | 917 |
| nitro | CC(C)(C)C1CCN([N+](=O)[O-])CC1 | CC(C)(C)C1CC[NH+]([N+](=O)[O-])CC1 | 845 |
| chloro | CC(C)(C)C1CCN(Cl)CC1 | CC(C)(C)C1CC[NH+](Cl)CC1 | 905 |
| vinyl | C=CN1CCC(C(C)(C)C)CC1 | C=C[NH+]1CCC(C(C)(C)C)CC1 | 947 |
| hydroxymethyl | CC(C)(C)C1CCN(CO)CC1 | CC(C)(C)C1CC[NH+](CO)CC1 | 964 |